Reaction enthalpies from bond strengths (computed, gas phase, 298.15 K, bond dissociation enthalpies in kJ/mol, from a machine-learned potential, ±3 kJ/mol)

CCc1cccc2cc(C(C)=O)[nH]c12 + chlorine (ClCl) → CC(=O)c1cc2cccc(Cl)c2[nH]1 + chloroethane (CCCl): ΔH -88.6 kJ/mol
  broken: C-C in CCc1cccc2cc(C(C)=O)[nH]c12 435.4, Cl-Cl in chlorine (ClCl) 242.0
  formed: C-Cl in CC(=O)c1cc2cccc(Cl)c2[nH]1 411.8, C-Cl in chloroethane (CCCl) 354.2

CCc1cccc2cc(CN)[nH]c12 + chloromethane (CCl) → methane (C) + CCc1cccc2cc(C(N)Cl)[nH]c12: ΔH -41.6 kJ/mol
  broken: H-C in CCc1cccc2cc(CN)[nH]c12 341.7, C-Cl in chloromethane (CCl) 349.7
  formed: H-C in methane (C) 438.0, C-Cl in CCc1cccc2cc(C(N)Cl)[nH]c12 295.0